# Calculated deprotonation enthalpies (isolated molecules, 298.15 K, machine-learned potential, ±2 kJ/mol)

## Cc1c(S)n[nH]c1P(C)C(C)[Si](C)(C)COC(F)(F)F

ion formed: atom | deprotonation enthalpy (kJ/mol)
Cc1c(S)n[n-]c1P(C)C(C)[Si](C)(C)COC(F)(F)F: N | 1406
Cc1c([S-])n[nH]c1P(C)C(C)[Si](C)(C)COC(F)(F)F: S | 1407

## Cc1c([N+](=O)[O-])nnc(NCc2ncc[nH]2)c1NN

Cc1c([N+](=O)[O-])nnc([N-]Cc2ncc[nH]2)c1NN: N | 1373
Cc1c([N+](=O)[O-])nnc(NCc2ncc[nH]2)c1[N-]N: N | 1373
Cc1c([N+](=O)[O-])nnc(NCc2ncc[n-]2)c1NN: N | 1393
Cc1c([N+](=O)[O-])nnc(NCc2ncc[nH]2)c1N[NH-]: N | 1440

## Cc1c[nH]c(B(O)O)n1

Cc1c[n-]c(B(O)O)n1: N | 1456
Cc1c[nH]c(B([O-])O)n1: O | 1476

## Cc1c[nH]c(C(C)(C)C)c1

Cc1c[n-]c(C(C)(C)C)c1: N | 1493

## Cc1c[nH]c2c1CCC2

Cc1c[n-]c2c1CCC2: N | 1502

## Cc1c[nH]cc1OCO

Cc1c[n-]cc1OCO: N | 1475
Cc1c[nH]cc1OC[O-]: O | 1513

## Cc1c[nH]nn1

Cc1c[n-]nn1: N | 1438

## Cc1cc(B(O)O)c([N+](=O)[O-])n1C(C)C

Cc1cc(B([O-])O)c([N+](=O)[O-])n1C(C)C: O | 1497

## Cc1cc(B(O)O)cc(C(=O)O)c1

Cc1cc(B(O)O)cc(C(=O)[O-])c1: O | 1434
Cc1cc(B([O-])O)cc(C(=O)O)c1: O | 1449